Calculated positions (Å), a relaxed molecule. Atoms in the order of the SMILES, hydrogens last

# OCCSC[SiH3]

atom x y z
O1 2.20 -1.13 1.36
C2 1.00 -0.62 1.89
C3 0.72 0.79 1.41
S4 0.62 0.90 -0.39
C5 -0.95 0.07 -0.71
Si6 -1.35 0.14 -2.54
H7 2.17 -0.96 0.41
H8 0.16 -1.27 1.66
H9 1.13 -0.61 2.98
H10 1.54 1.45 1.69
H11 -0.20 1.18 1.84
H12 -0.90 -0.98 -0.40
H13 -1.74 0.56 -0.14
H14 -2.63 -0.55 -2.77
H15 -0.29 -0.52 -3.32
H16 -1.47 1.55 -2.97